A distorted molecule, calculated positions (Å) and forces (kcal/mol/Å, ±0.2). Atoms in the order of the SMILES, hydrogens last

C=C/C=C(\C(=O)Br)[Si](C)(C)C

Energy above the relaxed shape: 36.0 kcal/mol

C1: at (-3.737, 1.377, 0.562); force (-6.1, 50.7, -48.5)
C2: at (-2.870, 0.393, 0.612); force (8.3, -28.5, 19.8)
C3: at (-1.514, 0.557, 0.176); force (51.2, -63.2, 3.8)
C4: at (-0.527, -0.433, 0.261); force (-22.3, 82.1, -8.9)
C5: at (-0.770, -1.704, 0.851); force (2.3, 0.4, 8.9)
O6: at (-0.701, -2.698, 0.229); force (-5.4, -38.3, 6.9)
Br7: at (-0.979, -1.599, 2.841); force (-0.9, -7.9, -7.8)
Si8: at (1.250, -0.144, -0.361); force (14.2, 37.1, 8.9)
C9: at (1.525, -1.187, -1.892); force (126.6, -83.1, 179.3)
C10: at (1.434, 1.780, -0.854); force (-47.3, -64.3, 29.9)
C11: at (2.455, -0.579, 1.096); force (-40.0, 36.6, -9.2)
H12: at (-4.750, 1.153, 0.737); force (-25.5, 3.9, 14.2)
H13: at (-3.512, 2.335, -0.001); force (-4.5, -26.1, 24.5)
H14: at (-3.232, -0.549, 1.072); force (15.6, 11.9, -10.4)
H15: at (-1.202, 1.433, -0.343); force (-5.0, 18.0, -3.2)
H16: at (0.879, -0.956, -2.517); force (-124.9, 48.8, -146.6)
H17: at (2.588, -1.151, -2.123); force (-5.6, 3.6, -14.8)
H18: at (1.322, -2.249, -1.526); force (4.9, 26.5, -14.6)
H19: at (1.225, 2.356, 0.033); force (-6.4, 9.5, 1.5)
H20: at (0.729, 1.931, -1.662); force (-0.1, 11.0, -2.6)
H21: at (2.415, 1.932, -1.137); force (46.1, 9.5, -19.1)
H22: at (2.295, 0.139, 1.968); force (4.1, -28.1, -24.4)
H23: at (2.242, -1.606, 1.319); force (1.3, -11.4, 15.2)
H24: at (3.451, -0.493, 0.725); force (19.2, 1.4, -2.7)